## Computed conformers of NC(=O)c1ccc(CCc2ncno2)cn1 (gas phase, atoms numbered as in the SMILES, hydrogens last, ±0.4 kJ/mol)

conformer	shape	energy above the lowest (kJ/mol)
1	H17-N1-C2-O3 179°; N1-C2-C4-C5 -180°; C6-C7-C8-C9 -76°; C7-C8-C9-C10 -66°; C8-C9-C10-N11 -32°	0.0
2	H17-N1-C2-O3 -1°; N1-C2-C4-C5 -180°; C6-C7-C8-C9 100°; C7-C8-C9-C10 -67°; C8-C9-C10-N11 -32°	0.0
3	H17-N1-C2-O3 0°; N1-C2-C4-C5 179°; C6-C7-C8-C9 -80°; C7-C8-C9-C10 -66°; C8-C9-C10-N11 -40°	0.1
4	H17-N1-C2-O3 180°; N1-C2-C4-C5 180°; C6-C7-C8-C9 -90°; C7-C8-C9-C10 58°; C8-C9-C10-N11 -118°	0.6
5	H17-N1-C2-O3 -179°; N1-C2-C4-C5 179°; C6-C7-C8-C9 84°; C7-C8-C9-C10 180°; C8-C9-C10-N11 -2°	2.6